Isomers of C10H12O2, computed (isolated molecules, 298.15 K, from a machine-learned potential, ±0.9 kJ/mol):

isomer                         ΔH relative to the lowest isomer listed (kJ/mol)
C#C[C@@H]1C=CCC[C@@H]1OC(C)=O  1
C#C[C@@H]1C=CCC[C@H]1OC(C)=O   0